Computed electron affinities of radicals (gas phase, 298.15 K, from a machine-learned potential, ±0.5 kcal/mol):

radical,anion,electron affinity (kcal/mol)
CC(=O)O[C]1CC(Cl)OC1=O,CC(=O)O[C-]1CC(Cl)OC1=O,53.1
[CH2]C(=O)OC1CC(Cl)OC1=O,[CH2-]C(=O)OC1CC(Cl)OC1=O,56.8